## Enthalpies of isomers, calculated (isolated molecules, 298.15 K)

### C5H7NO4S (±0.2 kcal/mol)

isomer,relative enthalpy (kcal/mol)
C[S@@](=O)C[C@@](O)(C#N)C(=O)O,0.0
C[S@@](=O)C[C@](O)(C#N)C(=O)O,1.0

### C15H22N2O (±0.3 kcal/mol)

isomer,relative enthalpy (kcal/mol)
CC[C@@](C)(c1ccccc1)[C@H](C)/C(=C\C=O)NN,5.3
CC[C@@](C)(c1ccccc1)[C@H](C)/C(=C/C=O)NN,0.0
CC[C@@](C)(c1ccccc1)[C@@H](C)/C(=C\C=O)NN,5.6
CC[C@@](C)(c1ccccc1)[C@@H](C)/C(=C/C=O)NN,0.6

### C5H9FNO2P (±0.5 kcal/mol)

isomer,relative enthalpy (kcal/mol)
CP(C)/C=N/OC(=O)CF,0.0
C[P@@](CF)C1([N+](=O)[O-])CC1,45.3

### C7H8N2O2 (±0.2 kcal/mol)

isomer,relative enthalpy (kcal/mol)
NC(=O)[C@@H]1N[C@@H]1c1ccco1,2.1
NC(=O)[C@@H]1N[C@H]1c1ccco1,0.0